Conformers, computed (isolated molecules, atoms numbered as in the SMILES, hydrogens last, machine-learned potential, ±0.004 eV)

CC(=O)c1cncc(C)c1

conformer	shape	relative energy (eV)
1	C1-C2-C4-C5 -1°	0.000
2	C1-C2-C4-C5 -179°	0.042

CC(=O)c1cncc(S(C)(=O)=O)c1

conformer	shape	relative energy (eV)
1	C1-C2-C4-C5 1°; C7-C8-S9-C10 92°	0.000
2	C1-C2-C4-C5 -178°; C7-C8-S9-C10 -85°	0.000

CC(C)(C)c1cncc(C(N)=O)c1

conformer	shape	relative energy (eV)
1	C1-C2-C5-C6 120°; C8-C9-C10-N11 -16°; C9-C10-N11-H25 -19°	0.000
2	C1-C2-C5-C6 180°; C8-C9-C10-N11 -19°; C9-C10-N11-H25 -173°	0.000
3	C1-C2-C5-C6 -1°; C8-C9-C10-N11 160°; C9-C10-N11-H25 -23°	0.048